Calculated bond strengths (gas phase, 298.15 K, from a machine-learned potential, ±0.5 kcal/mol)

**NCC1CCN(CN)CC1**

bond: radicals formed, bond dissociation enthalpy (kcal/mol)
C-N: [NH2] (amino radical) + [CH2]C1CCN(CN)CC1, 85.6
C-C: [CH2]N + NCN1CC[CH]CC1, 81.6
C-N: NCC1CC[N]CC1 + [CH2]N, 76.6
C-N: [CH2]N1CCC(CN)CC1 + [NH2] (amino radical), 80.2
N-H: [NH]CC1CCN(CN)CC1 + [H] (hydrogen atom), 98.9
C-H: N[CH]C1CCN(CN)CC1 + [H] (hydrogen atom), 92.2
C-H: NC[C]1CCN(CN)CC1 + [H] (hydrogen atom), 97.5
C-H: NCC1[CH]CN(CN)CC1 + [H] (hydrogen atom), 100.0
C-H: NCC1C[CH]N(CN)CC1 + [H] (hydrogen atom), 91.1
C-H: N[CH]N1CCC(CN)CC1 + [H] (hydrogen atom), 92.2
N-H: [NH]CN1CCC(CN)CC1 + [H] (hydrogen atom), 100.2

**COc1nsnc1Cl**

C-O: [CH3] (methyl radical) + [O]c1nsnc1Cl, 68.4
C-O: C[O] (methoxy radical) + Clc1[c]nsn1, 107.5
C-Cl: COc1[c]nsn1 + [Cl] (chlorine atom), 95.6
C-H: [CH2]Oc1nsnc1Cl + [H] (hydrogen atom), 99.6

**C=CCc1ccc(CCl)cc1**

C-C: [CH]=C (vinyl radical) + [CH2]c1ccc(CCl)cc1, 88.1
C-C: [CH2]C=C (allyl radical) + ClCc1cc[c]cc1, 88.6
C-C: C=CCc1cc[c]cc1 + [CH2]Cl, 101.1
C-Cl: [CH2]c1ccc(CC=C)cc1 + [Cl] (chlorine atom), 71.6
C-H: [CH]=CCc1ccc(CCl)cc1 + [H] (hydrogen atom), 111.5
C-H: C=[C]Cc1ccc(CCl)cc1 + [H] (hydrogen atom), 107.8
C-H: C=C[CH]c1ccc(CCl)cc1 + [H] (hydrogen atom), 81.7
C-H: C=CCc1[c]cc(CCl)cc1 + [H] (hydrogen atom), 112.9
C-H: C=CCc1c[c]c(CCl)cc1 + [H] (hydrogen atom), 113.0
C-H: C=CCc1ccc([CH]Cl)cc1 + [H] (hydrogen atom), 86.3